One bond to hydrogen stretched or pressed, computed positions (Å) and forces (eV/Å, ±0.009). Atoms in the order of the SMILES, hydrogens last

| molecule | bond | relaxed length (Å) | length (Å) | force on H, away from its neighbour (eV/Å) | energy above the relaxed shape (eV) |
| --- | --- | --- | --- | --- | --- |
| ClCc1ccncn1 | C7–H13 | 1.081 | 1.189 | -2.774 | 0.164 |
| C=C[C@H](CN)C[C@@H](C=C)C(C)C | C7–H23 | 1.094 | 1.313 | -3.768 | 0.507 |
| C=CC[C@H]1CC[C@@H](CC#N)C1=O | C7–H23 | 1.094 | 1.204 | -2.530 | 0.153 |
| CC(C)(C)[C@H]1CCC[C@H]1C(=O)OO | C3–H19 | 1.089 | 1.306 | -4.034 | 0.536 |
| C=C(C)/C=C/c1cccc(B(O)O)c1 | C1–H16 | 1.081 | 0.952 | 6.695 | 0.383 |
| C/C=C/[C@H]1C[C@H]1[S@](C)=O | C8–H21 | 1.087 | 1.304 | -4.020 | 0.533 |

ClCc1ccncn1

| atom | x (Å) | y (Å) | z (Å) | Fx (eV/Å) | Fy (eV/Å) | Fz (eV/Å) |
| --- | --- | --- | --- | --- | --- | --- |
| Cl1 | 0.678 | -2.741 | 1.124 | 0.011 | -0.009 | -0.002 |
| C2 | 0.107 | -1.123 | 1.622 | -0.033 | 0.006 | -0.001 |
| C3 | -0.083 | -0.238 | 0.428 | 0.026 | -0.002 | -0.024 |
| C4 | 0.984 | 0.143 | -0.380 | -0.012 | 0.013 | 0.001 |
| C5 | 0.694 | 0.974 | -1.447 | 0.009 | -0.025 | 0.029 |
| N6 | -0.546 | 1.398 | -1.711 | -0.167 | 0.016 | 0.019 |
| C7 | -1.488 | 0.970 | -0.876 | -2.315 | 0.780 | -0.461 |
| N8 | -1.327 | 0.174 | 0.184 | -0.134 | 0.073 | -0.064 |
| H9 | -0.839 | -1.248 | 2.136 | 0.008 | -0.001 | -0.007 |
| H10 | 0.857 | -0.725 | 2.297 | 0.008 | 0.008 | 0.010 |
| H11 | 1.988 | -0.202 | -0.186 | 0.008 | -0.006 | -0.001 |
| H12 | 1.473 | 1.316 | -2.116 | -0.003 | 0.003 | -0.009 |
| H13 | -2.598 | 1.335 | -1.094 | 2.590 | -0.854 | 0.510 |

C=C[C@H](CN)C[C@@H](C=C)C(C)C

| atom | x (Å) | y (Å) | z (Å) | Fx (eV/Å) | Fy (eV/Å) | Fz (eV/Å) |
| --- | --- | --- | --- | --- | --- | --- |
| C1 | -3.754 | -0.693 | -1.059 | 0.026 | -0.007 | -0.007 |
| C2 | -2.933 | -0.418 | -0.045 | -0.022 | 0.010 | 0.006 |
| C3 | -1.473 | -0.747 | -0.004 | 0.027 | -0.029 | 0.001 |
| C4 | -1.212 | -1.846 | 1.038 | -0.020 | -0.032 | -0.022 |
| N5 | -1.863 | -3.124 | 0.780 | -0.032 | 0.005 | -0.007 |
| C6 | -0.667 | 0.524 | 0.293 | 0.056 | -0.150 | 0.175 |
| C7 | 0.855 | 0.360 | 0.235 | 0.864 | -2.072 | 2.096 |
| C8 | 1.282 | -0.149 | -1.111 | 0.063 | -0.160 | 0.267 |
| C9 | 2.037 | -1.229 | -1.306 | 0.022 | -0.027 | -0.042 |
| C10 | 1.574 | 1.671 | 0.624 | 0.059 | -0.191 | 0.187 |
| C11 | 1.405 | 2.786 | -0.404 | -0.040 | -0.032 | -0.046 |
| C12 | 3.054 | 1.421 | 0.886 | 0.009 | 0.022 | 0.001 |
| H13 | -3.390 | -1.179 | -1.955 | 0.000 | 0.006 | 0.002 |
| H14 | -4.802 | -0.433 | -1.025 | -0.016 | 0.001 | 0.006 |
| H15 | -3.334 | 0.071 | 0.840 | 0.003 | -0.005 | -0.003 |
| H16 | -1.176 | -1.137 | -0.983 | -0.005 | 0.004 | 0.002 |
| H17 | -1.537 | -1.485 | 2.017 | 0.003 | 0.006 | 0.014 |
| H18 | -0.142 | -2.034 | 1.111 | -0.033 | -0.001 | -0.007 |
| H19 | -2.851 | -2.980 | 0.608 | 0.025 | -0.007 | -0.002 |
| H20 | -1.486 | -3.535 | -0.065 | -0.008 | 0.005 | 0.009 |
| H21 | -0.974 | 1.292 | -0.421 | 0.050 | 0.005 | -0.020 |
| H22 | -0.944 | 0.895 | 1.286 | 0.003 | 0.002 | -0.017 |
| H23 | 1.218 | -0.531 | 1.128 | -1.003 | 2.574 | -2.563 |
| H24 | 0.933 | 0.411 | -1.973 | -0.029 | 0.035 | 0.009 |
| H25 | 2.317 | -1.553 | -2.298 | 0.003 | 0.005 | -0.027 |
| H26 | 2.397 | -1.817 | -0.471 | -0.012 | 0.009 | 0.008 |
| H27 | 1.115 | 2.002 | 1.561 | -0.002 | -0.001 | -0.011 |
| H28 | 1.862 | 3.705 | -0.037 | 0.010 | -0.006 | 0.017 |
| H29 | 1.898 | 2.527 | -1.342 | -0.002 | 0.008 | -0.003 |
| H30 | 0.358 | 3.001 | -0.615 | 0.009 | 0.002 | -0.009 |
| H31 | 3.545 | 2.332 | 1.227 | 0.004 | 0.027 | -0.007 |
| H32 | 3.196 | 0.654 | 1.648 | -0.015 | 0.003 | -0.004 |
| H33 | 3.554 | 1.088 | -0.024 | 0.004 | -0.008 | -0.004 |

C=CC[C@H]1CC[C@@H](CC#N)C1=O

| atom | x (Å) | y (Å) | z (Å) | Fx (eV/Å) | Fy (eV/Å) | Fz (eV/Å) |
| --- | --- | --- | --- | --- | --- | --- |
| C1 | -1.338 | -2.841 | 1.580 | 0.030 | -0.016 | 0.009 |
| C2 | -0.163 | -2.225 | 1.705 | -0.034 | -0.013 | -0.005 |
| C3 | 0.059 | -0.771 | 1.442 | -0.007 | 0.010 | -0.003 |
| C4 | 1.057 | -0.547 | 0.289 | -0.014 | 0.019 | -0.022 |
| C5 | 0.515 | -0.981 | -1.076 | 0.010 | -0.013 | -0.005 |
| C6 | -0.256 | 0.244 | -1.592 | 0.095 | 0.020 | -0.015 |
| C7 | 0.614 | 1.424 | -1.164 | 1.653 | 0.235 | -1.496 |
| C8 | -0.068 | 2.779 | -0.994 | 0.065 | -0.005 | -0.035 |
| C9 | -1.222 | 2.678 | -0.098 | 0.067 | -0.011 | -0.047 |
| N10 | -2.129 | 2.541 | 0.605 | -0.048 | -0.007 | 0.035 |
| C11 | 1.264 | 0.950 | 0.137 | 0.100 | 0.057 | -0.059 |
| O12 | 1.815 | 1.677 | 0.927 | -0.032 | -0.029 | -0.013 |
| H13 | -2.225 | -2.298 | 1.283 | -0.007 | 0.012 | -0.002 |
| H14 | -1.445 | -3.897 | 1.783 | -0.001 | 0.008 | -0.002 |
| H15 | 0.708 | -2.799 | 2.006 | 0.005 | 0.000 | 0.003 |
| H16 | -0.893 | -0.284 | 1.216 | 0.008 | -0.008 | 0.001 |
| H17 | 0.466 | -0.282 | 2.329 | 0.005 | 0.000 | 0.003 |
| H18 | 2.004 | -1.021 | 0.547 | 0.000 | 0.000 | 0.000 |
| H19 | -0.108 | -1.870 | -1.009 | -0.004 | 0.004 | 0.002 |
| H20 | 1.342 | -1.203 | -1.752 | -0.008 | 0.005 | 0.007 |
| H21 | -0.428 | 0.212 | -2.665 | -0.011 | -0.003 | -0.020 |
| H22 | -1.229 | 0.307 | -1.100 | 0.007 | 0.018 | 0.005 |
| H23 | 1.516 | 1.561 | -1.949 | -1.875 | -0.297 | 1.673 |
| H24 | 0.638 | 3.489 | -0.566 | 0.004 | 0.006 | 0.005 |
| H25 | -0.409 | 3.168 | -1.952 | -0.009 | 0.008 | -0.017 |

CC(C)(C)[C@H]1CCC[C@H]1C(=O)OO

| atom | x (Å) | y (Å) | z (Å) | Fx (eV/Å) | Fy (eV/Å) | Fz (eV/Å) |
| --- | --- | --- | --- | --- | --- | --- |
| C1 | -0.100 | -1.559 | -2.182 | -0.048 | 0.049 | -0.063 |
| C2 | -0.464 | -1.098 | -0.769 | -0.050 | 0.049 | 0.269 |
| C3 | -1.822 | -0.396 | -0.829 | -1.192 | 0.722 | 3.060 |
| C4 | -0.583 | -2.329 | 0.131 | 0.006 | -0.023 | -0.002 |
| C5 | 0.684 | -0.206 | -0.257 | 0.011 | 0.003 | -0.014 |
| C6 | 0.974 | 1.085 | -1.034 | -0.004 | 0.009 | 0.002 |
| C7 | 1.893 | 1.918 | -0.117 | -0.021 | -0.019 | 0.023 |
| C8 | 1.884 | 1.210 | 1.254 | 0.023 | 0.004 | -0.009 |
| C9 | 0.679 | 0.258 | 1.220 | -0.004 | 0.019 | -0.025 |
| C10 | -0.560 | 1.008 | 1.599 | -0.019 | 0.023 | 0.007 |
| O11 | -0.901 | 2.105 | 1.222 | 0.026 | 0.013 | 0.023 |
| O12 | -1.303 | 0.302 | 2.479 | 0.061 | 0.007 | 0.067 |
| O13 | -2.504 | 1.019 | 2.809 | -0.012 | 0.021 | -0.012 |
| H14 | -0.843 | -2.268 | -2.548 | -0.003 | -0.011 | -0.008 |
| H15 | 0.874 | -2.052 | -2.195 | -0.009 | 0.005 | 0.018 |
| H16 | -0.066 | -0.720 | -2.877 | 0.001 | -0.020 | 0.008 |
| H17 | -1.783 | 0.518 | -1.421 | -0.059 | 0.062 | 0.175 |
| H18 | -2.546 | -1.064 | -1.299 | -0.059 | 0.037 | 0.181 |
| H19 | -2.291 | -0.105 | 0.355 | 1.342 | -0.931 | -3.690 |
| H20 | -1.307 | -3.031 | -0.284 | -0.003 | 0.005 | 0.002 |
| H21 | 0.376 | -2.846 | 0.213 | 0.002 | -0.004 | -0.008 |
| H22 | -0.918 | -2.063 | 1.134 | 0.008 | 0.010 | -0.017 |
| H23 | 1.585 | -0.828 | -0.321 | 0.006 | -0.003 | 0.005 |
| H24 | 0.049 | 1.628 | -1.220 | -0.007 | 0.003 | -0.002 |
| H25 | 1.434 | 0.874 | -1.997 | 0.002 | -0.004 | -0.001 |
| H26 | 1.519 | 2.935 | -0.026 | -0.003 | 0.000 | -0.004 |
| H27 | 2.906 | 1.975 | -0.510 | 0.014 | 0.004 | -0.003 |
| H28 | 2.782 | 0.605 | 1.378 | -0.008 | 0.002 | -0.002 |
| H29 | 1.841 | 1.909 | 2.088 | -0.004 | -0.004 | -0.002 |
| H30 | 0.791 | -0.580 | 1.905 | 0.000 | -0.020 | 0.017 |
| H31 | -2.357 | 1.840 | 2.292 | 0.002 | -0.008 | 0.004 |

C=C(C)/C=C/c1cccc(B(O)O)c1

| atom | x (Å) | y (Å) | z (Å) | Fx (eV/Å) | Fy (eV/Å) | Fz (eV/Å) |
| --- | --- | --- | --- | --- | --- | --- |
| C1 | -3.313 | -0.086 | -3.295 | 4.846 | -0.566 | -4.258 |
| C2 | -2.033 | -0.089 | -2.890 | 0.060 | -0.017 | -0.170 |
| C3 | -0.905 | -0.221 | -3.870 | 0.031 | -0.018 | 0.040 |
| C4 | -1.723 | 0.043 | -1.471 | -0.032 | 0.001 | -0.030 |
| C5 | -0.482 | 0.038 | -0.956 | -0.014 | 0.002 | 0.041 |
| C6 | -0.136 | 0.181 | 0.460 | 0.004 | 0.010 | 0.011 |
| C7 | -1.056 | 0.597 | 1.431 | -0.004 | -0.006 | -0.002 |
| C8 | -0.678 | 0.715 | 2.761 | 0.008 | 0.000 | 0.012 |
| C9 | 0.627 | 0.423 | 3.149 | -0.022 | 0.003 | 0.011 |
| C10 | 1.571 | 0.010 | 2.205 | -0.009 | -0.008 | 0.015 |
| B11 | 3.031 | -0.328 | 2.629 | 0.008 | -0.010 | -0.038 |
| O12 | 3.368 | -0.186 | 3.947 | 0.022 | -0.001 | 0.014 |
| O13 | 3.901 | -0.753 | 1.662 | -0.011 | 0.015 | 0.014 |
| C14 | 1.170 | -0.100 | 0.870 | 0.017 | -0.002 | -0.013 |
| H15 | -3.573 | -0.176 | -4.340 | 0.096 | -0.011 | -0.019 |
| H16 | -4.025 | -0.001 | -2.669 | -5.006 | 0.595 | 4.406 |
| H17 | -1.286 | -0.291 | -4.886 | -0.006 | 0.001 | 0.008 |
| H18 | -0.310 | -1.112 | -3.664 | -0.003 | 0.017 | -0.003 |
| H19 | -0.235 | 0.638 | -3.810 | 0.004 | -0.005 | -0.008 |
| H20 | -2.579 | 0.146 | -0.813 | 0.007 | 0.003 | 0.010 |
| H21 | 0.362 | -0.096 | -1.623 | 0.013 | -0.005 | -0.019 |
| H22 | -2.069 | 0.844 | 1.144 | 0.006 | 0.004 | 0.002 |
| H23 | -1.401 | 1.042 | 3.495 | 0.007 | -0.003 | -0.009 |
| H24 | 0.918 | 0.518 | 4.186 | -0.003 | -0.003 | -0.016 |
| H25 | 4.274 | -0.407 | 4.164 | -0.018 | 0.004 | 0.000 |
| H26 | 4.787 | -0.948 | 1.967 | 0.004 | -0.002 | -0.001 |
| H27 | 1.894 | -0.418 | 0.130 | -0.007 | 0.002 | -0.001 |

C/C=C/[C@H]1C[C@H]1[S@](C)=O

| atom | x (Å) | y (Å) | z (Å) | Fx (eV/Å) | Fy (eV/Å) | Fz (eV/Å) |
| --- | --- | --- | --- | --- | --- | --- |
| C1 | -2.015 | -0.496 | 2.362 | 0.010 | 0.035 | 0.015 |
| C2 | -1.444 | -0.915 | 1.046 | -0.008 | 0.008 | -0.032 |
| C3 | -0.880 | -0.078 | 0.172 | -0.023 | -0.012 | 0.026 |
| C4 | -0.346 | -0.519 | -1.132 | 0.012 | 0.010 | -0.008 |
| C5 | -0.366 | 0.417 | -2.315 | 0.020 | -0.024 | -0.020 |
| C6 | 0.945 | 0.022 | -1.715 | -0.021 | 0.008 | -0.027 |
| S7 | 1.917 | 1.311 | -0.947 | -0.128 | -0.074 | 0.195 |
| C8 | 2.476 | 0.348 | 0.462 | -2.863 | -1.087 | 1.781 |
| O9 | 0.982 | 2.342 | -0.429 | 0.025 | 0.014 | -0.051 |
| H10 | -1.881 | 0.573 | 2.522 | -0.010 | -0.027 | -0.009 |
| H11 | -3.081 | -0.720 | 2.418 | -0.003 | 0.000 | -0.003 |
| H12 | -1.536 | -1.028 | 3.185 | 0.005 | -0.004 | 0.011 |
| H13 | -1.503 | -1.971 | 0.797 | -0.002 | 0.001 | 0.003 |
| H14 | -0.798 | 0.979 | 0.399 | -0.008 | 0.000 | -0.002 |
| H15 | -0.513 | -1.566 | -1.355 | 0.004 | 0.003 | 0.003 |
| H16 | -0.685 | 1.428 | -2.101 | -0.006 | 0.011 | 0.009 |
| H17 | -0.622 | 0.029 | -3.289 | -0.002 | 0.006 | 0.004 |
| H18 | 1.575 | -0.668 | -2.262 | 0.008 | -0.010 | -0.001 |
| H19 | 3.061 | -0.495 | 0.095 | -0.106 | -0.082 | 0.066 |
| H20 | 3.100 | 1.001 | 1.068 | -0.121 | -0.036 | 0.102 |
| H21 | 1.438 | -0.062 | 1.136 | 3.218 | 1.258 | -2.056 |